Computed isomers (isolated molecules, 298.15 K):

C12H12O (±0.6 kcal/mol):

{"isomer": "CC#C/C=C(/c1ccco1)C1CC1", "delta_h_relative_to_the_lowest_isomer_listed_kcal_per_mol": 71.5}
{"isomer": "C#C[C@H]1C[C@@H]1c1ccc(OC)cc1", "delta_h_relative_to_the_lowest_isomer_listed_kcal_per_mol": 62.7}
{"isomer": "C=CCC#Cc1ccc(OC)cc1", "delta_h_relative_to_the_lowest_isomer_listed_kcal_per_mol": 53.8}
{"isomer": "C#CC/C=C/c1cccc(CO)c1", "delta_h_relative_to_the_lowest_isomer_listed_kcal_per_mol": 48.8}
{"isomer": "C(/C=C/[C@H]1CO1)=C\\c1ccccc1", "delta_h_relative_to_the_lowest_isomer_listed_kcal_per_mol": 41.5}
{"isomer": "C=C/C=C/C=C\\Oc1ccccc1", "delta_h_relative_to_the_lowest_isomer_listed_kcal_per_mol": 34.9}
{"isomer": "C1=C[C@H]2C=C(c3ccco3)[C@@H](C1)C2", "delta_h_relative_to_the_lowest_isomer_listed_kcal_per_mol": 28.3}
{"isomer": "C=CCC(=C=O)c1ccc(C)cc1", "delta_h_relative_to_the_lowest_isomer_listed_kcal_per_mol": 24.3}
{"isomer": "C=C/C=C(/C=O)Cc1ccccc1", "delta_h_relative_to_the_lowest_isomer_listed_kcal_per_mol": 18.7}
{"isomer": "Cc1ccc(/C=C/C=C/C=O)cc1", "delta_h_relative_to_the_lowest_isomer_listed_kcal_per_mol": 13.8}
{"isomer": "COCc1cccc2ccccc12", "delta_h_relative_to_the_lowest_isomer_listed_kcal_per_mol": 0.0}
{"isomer": "CCc1ccc(-c2ccccc2)o1", "delta_h_relative_to_the_lowest_isomer_listed_kcal_per_mol": 0.0}

C14H16N3OP (±0.8 kcal/mol):

{"isomer": "CCOc1ccccc1C#Cn1ncc(P(C)C)n1", "delta_h_relative_to_the_lowest_isomer_listed_kcal_per_mol": 91.9}
{"isomer": "CP(C)c1ccccc1NC(=O)Nc1ccncc1", "delta_h_relative_to_the_lowest_isomer_listed_kcal_per_mol": 0.0}

C10H19N3Si (±0.6 kcal/mol):

{"isomer": "CCc1cnnc([Si](C)(C)CCN)c1", "delta_h_relative_to_the_lowest_isomer_listed_kcal_per_mol": 39.6}
{"isomer": "C[Si](C)(C)n1cc2c(n1)[C@H](N)CCC2", "delta_h_relative_to_the_lowest_isomer_listed_kcal_per_mol": 0.0}

C15H26OS (±0.7 kcal/mol):

{"isomer": "C(CC[C@H]1C[C@@H]2CCCC[C@H]2S1)COC1CC1", "delta_h_relative_to_the_lowest_isomer_listed_kcal_per_mol": 33.6}
{"isomer": "C1CC[C@H]2CC[C@H]3COCC[C@@H]3CS[C@H]2CC1", "delta_h_relative_to_the_lowest_isomer_listed_kcal_per_mol": 20.0}
{"isomer": "C1CC[C@]2(C[C@H]3CCOC3)CCCC[C@H]2SC1", "delta_h_relative_to_the_lowest_isomer_listed_kcal_per_mol": 17.6}
{"isomer": "O=C(C[C@H]1CCCSC1)C1CCCCCCC1", "delta_h_relative_to_the_lowest_isomer_listed_kcal_per_mol": 11.2}
{"isomer": "O[C@H]1CSCC[C@H]1C[C@H]1CC[C@H]2CCCC[C@H]21", "delta_h_relative_to_the_lowest_isomer_listed_kcal_per_mol": 0.0}

C16H18N5O2P (±0.3 kcal/mol):

{"isomer": "CNc1cccc2cncc(/N=C\\C[P@](CNO)c3ccon3)c12", "delta_h_relative_to_the_lowest_isomer_listed_kcal_per_mol": 0.7}
{"isomer": "CNc1cccc2cncc(/N=C/C[P@](CNO)c3ccon3)c12", "delta_h_relative_to_the_lowest_isomer_listed_kcal_per_mol": 0.0}

C13H11FO (±0.2 kcal/mol):

{"isomer": "FC/C=C\\c1cccc(-c2ccco2)c1", "delta_h_relative_to_the_lowest_isomer_listed_kcal_per_mol": 1.5}
{"isomer": "FC/C=C/c1cccc(-c2ccco2)c1", "delta_h_relative_to_the_lowest_isomer_listed_kcal_per_mol": 0.0}

C7H14O3 (±0.2 kcal/mol):

{"isomer": "CO[C@H]1COCC[C@H](O)C1", "delta_h_relative_to_the_lowest_isomer_listed_kcal_per_mol": 0.4}
{"isomer": "CO[C@H]1COCC[C@@H](O)C1", "delta_h_relative_to_the_lowest_isomer_listed_kcal_per_mol": 0.0}

C15H14O2 (±0.7 kcal/mol):

{"isomer": "OC/C=C/c1cccc(Oc2ccccc2)c1", "delta_h_relative_to_the_lowest_isomer_listed_kcal_per_mol": 31.3}
{"isomer": "CC(=O)Oc1cccc(Cc2ccccc2)c1", "delta_h_relative_to_the_lowest_isomer_listed_kcal_per_mol": 0.0}